# Calculated bond dissociation enthalpies of CS(=O)(=O)C1CCNO1 (isolated molecules, 298.15 K, from a machine-learned potential, ±2 kJ/mol)

| bond | radicals formed | bond dissociation enthalpy (kJ/mol) |
| --- | --- | --- |
| C-S | [CH3] + O=[S](=O)C1CCNO1 | 299.3 |
| C-S | C[S](=O)=O + [CH]1CCNO1 | 297.0 |
| C-H | [CH2]S(=O)(=O)C1CCNO1 + [H] | 438.3 |
| C-H | CS(=O)(=O)[C]1CCNO1 + [H] | 410.3 |
| C-H | CS(=O)(=O)C1[CH]CNO1 + [H] | 415.3 |
| C-H | CS(=O)(=O)C1C[CH]NO1 + [H] | 407.0 |
| N-H | CS(=O)(=O)C1CC[N]O1 + [H] | 348.1 |